Distorted molecules, computed forces (eV/Å, ±0.009) and positions (Å). Atoms in the order of the SMILES, hydrogens last

[N-]=[N+]=N/C=C/c1cccs1

Energy above the relaxed shape: 0.220 eV

atom Fx Fy Fz x y z
N1 -0.046 -2.136 0.803 -0.284 4.000 -3.289
N2 0.147 1.181 -0.775 -0.264 2.903 -2.925
N3 -0.119 0.905 -0.042 -0.208 1.666 -2.729
C4 0.207 -0.514 1.081 -0.143 1.287 -1.379
C5 0.052 0.695 -2.548 -0.055 -0.025 -1.020
C6 -0.219 -1.349 -0.298 0.049 -0.511 0.315
C7 0.192 1.705 2.026 0.094 -1.863 0.632
C8 0.265 -0.945 0.099 0.138 -2.033 2.057
C9 -0.042 -0.492 0.469 0.125 -0.853 2.749
S10 0.012 0.416 0.137 0.036 0.483 1.701
H11 -0.094 -0.405 -0.532 -0.123 2.083 -0.613
H12 -0.084 0.852 1.418 -0.030 -0.763 -1.887
H13 -0.084 -0.756 -0.879 0.174 -2.649 -0.058
H14 -0.153 0.798 -0.458 0.231 -3.014 2.564
H15 -0.036 0.043 -0.500 0.169 -0.729 3.832

COC(=O)COC(F)(F)F

Energy above the relaxed shape: 3.914 eV

atom Fx Fy Fz x y z
C1 -0.227 3.783 -0.510 -2.594 -1.210 -0.103
O2 -1.074 2.356 4.044 -1.150 -1.266 -0.516
C3 3.311 -5.577 -5.945 -0.457 -0.297 0.461
O4 -2.827 3.335 3.575 -0.962 0.412 1.177
C5 -7.423 -3.905 -9.051 1.070 -0.471 0.164
O6 6.245 8.399 3.413 1.843 0.277 0.733
C7 -2.602 -1.038 4.622 2.112 1.595 0.037
F8 0.571 0.234 -2.134 2.913 1.359 -0.901
F9 2.900 -1.450 0.366 0.914 2.217 -0.336
F10 -0.800 -0.261 -1.131 2.713 2.315 0.990
H11 -0.677 -0.479 -0.074 -3.023 -1.899 -0.792
H12 1.147 0.003 -2.069 -2.892 -1.360 1.015
H13 1.301 -3.708 0.925 -3.047 0.005 -0.406
H14 0.283 -0.996 0.594 1.319 -1.502 0.105
H15 -0.128 -0.694 3.373 1.057 -0.248 -1.182